Proton affinity by substituent (computed, gas phase, 298.15 K, machine-learned potential, ±2 kJ/mol)

substituent: molecule, product, proton affinity (kJ/mol)
- fluoro: O=C(O)CC(CF)C(=O)O, O=C(O)CC(CF)C(O)=[OH+], 846
- carboxy: O=C(O)CC(CC(=O)O)C(=O)O, O=C(O)CC(CC(=O)O)C(O)=[OH+], 863
- H: CC(CC(=O)O)C(=O)O, CC(CC(=O)O)C(O)=[OH+], 869
- allyl: C=CCCC(CC(=O)O)C(=O)O, C=CCCC(CC(=O)O)C(O)=[OH+], 875
- dihydroxyboryl: O=C(O)CC(CB(O)O)C(=O)O, O=C(O)CC(CB(O)O)C(O)=[OH+], 830